Bond dissociation enthalpies, calculated (gas phase, 298.15 K, some bonds left out, from a machine-learned potential, ±2 kJ/mol):

O=C(O)CCOC(=O)Cc1ccncc1

bond	radicals formed	bond dissociation enthalpy (kJ/mol)
C-C	O=[C]OCCC(=O)O + [CH2]c1ccncc1	346
C-H	O=C(O)CCOC(=O)[CH]c1ccncc1 + hydrogen atom, [H]	364
C-C	[CH2]C(=O)O + [CH2]OC(=O)Cc1ccncc1	364
C-O	[CH2]CC(=O)O + [O]C(=O)Cc1ccncc1	379
C-C	O=[C]O + [CH2]COC(=O)Cc1ccncc1	395
C-H	O=C(O)[CH]COC(=O)Cc1ccncc1 + hydrogen atom, [H]	407
C-C	[CH2]C(=O)OCCC(=O)O + [c]1ccncc1	414
C-H	O=C(O)C[CH]OC(=O)Cc1ccncc1 + hydrogen atom, [H]	417
C-O	[O]CCC(=O)O + O=[C]Cc1ccncc1	424
C-H	O=C(O)CCOC(=O)Cc1c[c]ncc1 + hydrogen atom, [H]	450
C-O	O=[C]CCOC(=O)Cc1ccncc1 + hydroxyl radical, [OH]	461
O-H	[O]C(=O)CCOC(=O)Cc1ccncc1 + hydrogen atom, [H]	462
C-H	O=C(O)CCOC(=O)Cc1[c]cncc1 + hydrogen atom, [H]	473

Cc1ccc(CC(=O)OO[N+](=O)[O-])cc1

bond	radicals formed	bond dissociation enthalpy (kJ/mol)
N-O	Cc1ccc(CC(=O)O[O])cc1 + O=[N+][O-]	121
O-O	Cc1ccc(CC([O])=O)cc1 + [O][N+](=O)[O-]	127
C-H	Cc1ccc([CH]C(=O)OO[N+](=O)[O-])cc1 + hydrogen atom, [H]	348
C-H	[CH2]c1ccc(CC(=O)OO[N+](=O)[O-])cc1 + hydrogen atom, [H]	375
C-C	Cc1cc[c]cc1 + [CH2]C(=O)OO[N+](=O)[O-]	416
C-C	methyl radical, [CH3] + O=C(Cc1cc[c]cc1)OO[N+](=O)[O-]	434
C-H	Cc1[c]cc(CC(=O)OO[N+](=O)[O-])cc1 + hydrogen atom, [H]	472
C-H	Cc1c[c]c(CC(=O)OO[N+](=O)[O-])cc1 + hydrogen atom, [H]	472

CC(=O)CC(=O)CF

bond	radicals formed	bond dissociation enthalpy (kJ/mol)
C-C	acetyl radical, C[C]=O + [CH2]C(=O)CF	320
C-C	[CH2]C(C)=O + O=[C]CF	331
C-C	CC(=O)C[C]=O + [CH2]F	353
C-C	methyl radical, [CH3] + O=[C]CC(=O)CF	358
C-H	CC(=O)CC(=O)[CH]F + hydrogen atom, [H]	383
C-H	CC(=O)[CH]C(=O)CF + hydrogen atom, [H]	386
C-H	[CH2]C(=O)CC(=O)CF + hydrogen atom, [H]	404
C-F	[CH2]C(=O)CC(C)=O + fluorine atom, [F]	437

C=CCC1CCN1

bond	radicals formed	bond dissociation enthalpy (kJ/mol)
C-C	allyl radical, [CH2]C=C + [CH]1CCN1	305
C-H	C=C[CH]C1CCN1 + hydrogen atom, [H]	364
C-H	C=CC[C]1CCN1 + hydrogen atom, [H]	390
C-H	C=CCC1C[CH]N1 + hydrogen atom, [H]	393
N-H	C=CCC1CC[N]1 + hydrogen atom, [H]	395
C-C	vinyl radical, [CH]=C + [CH2]C1CCN1	419
C-H	C=CCC1[CH]CN1 + hydrogen atom, [H]	425
C-H	C=[C]CC1CCN1 + hydrogen atom, [H]	451
C-H	[CH]=CCC1CCN1 + hydrogen atom, [H]	464

CCC(C)OS(C)(=O)=O

bond	radicals formed	bond dissociation enthalpy (kJ/mol)
C-S	CCC(C)O[S](=O)=O + methyl radical, [CH3]	327
O-S	CCC(C)[O] + C[S](=O)=O	349
C-C	ethyl radical, [CH2]C + C[CH]OS(C)(=O)=O	375
C-O	C[CH]CC + CS([O])(=O)=O	378
C-C	methyl radical, [CH3] + [CH2]C(C)OS(C)(=O)=O	383
C-C	CC[CH]OS(C)(=O)=O + methyl radical, [CH3]	386
C-H	C[CH]C(C)OS(C)(=O)=O + hydrogen atom, [H]	416
C-H	CC[C](C)OS(C)(=O)=O + hydrogen atom, [H]	416
C-H	[CH2]CC(C)OS(C)(=O)=O + hydrogen atom, [H]	425
C-H	[CH2]C(CC)OS(C)(=O)=O + hydrogen atom, [H]	435
C-H	[CH2]S(=O)(=O)OC(C)CC + hydrogen atom, [H]	440

CC(C#N)=CF

bond	radicals formed	bond dissociation enthalpy (kJ/mol)
C-H	[CH2]C(C#N)=CF + hydrogen atom, [H]	383
C-C	methyl radical, [CH3] + N#C[C]=CF	425
C-H	CC(=[C]F)C#N + hydrogen atom, [H]	481
C-F	[CH]=C(C)C#N + fluorine atom, [F]	524
C-C	C[C]=CF + [C]#N	551

O=Cc1cc2ccc(C(F)(F)F)cc2o1

bond	radicals formed	bond dissociation enthalpy (kJ/mol)
C-H	O=[C]c1cc2ccc(C(F)(F)F)cc2o1 + hydrogen atom, [H]	384
C-C	formyl radical, [CH]=O + FC(F)(F)c1ccc2c[c]oc2c1	438
C-C	O=Cc1cc2cc[c]cc2o1 + F[C](F)F	461
C-H	O=Cc1cc2[c]cc(C(F)(F)F)cc2o1 + hydrogen atom, [H]	479
C-H	O=Cc1cc2c[c]c(C(F)(F)F)cc2o1 + hydrogen atom, [H]	480
C-H	O=Cc1cc2ccc(C(F)(F)F)[c]c2o1 + hydrogen atom, [H]	489
C-F	O=Cc1cc2ccc([C](F)F)cc2o1 + fluorine atom, [F]	491
C-H	O=Cc1[c]c2ccc(C(F)(F)F)cc2o1 + hydrogen atom, [H]	508

OOC1CCCC1c1ccccc1

bond	radicals formed	bond dissociation enthalpy (kJ/mol)
O-O	hydroxyl radical, [OH] + [O]C1CCCC1c1ccccc1	186
C-O	[O]O + [CH]1CCCC1c1ccccc1	292
C-H	OOC1CCC[C]1c1ccccc1 + hydrogen atom, [H]	355
O-H	[O]OC1CCCC1c1ccccc1 + hydrogen atom, [H]	359
C-H	OOC1C[CH]CC1c1ccccc1 + hydrogen atom, [H]	406
C-H	OOC1[CH]CCC1c1ccccc1 + hydrogen atom, [H]	407
C-H	OOC1CC[CH]C1c1ccccc1 + hydrogen atom, [H]	410
C-C	OOC1[CH]CCC1 + phenyl radical, [c]1ccccc1	419
C-H	OOC1CCCC1c1[c]cccc1 + hydrogen atom, [H]	470
C-H	OOC1CCCC1c1c[c]ccc1 + hydrogen atom, [H]	471
C-H	OOC1CCCC1c1cc[c]cc1 + hydrogen atom, [H]	473